# Conformers, calculated (isolated molecules, atoms numbered as in the SMILES, hydrogens last, ±0.1 kcal/mol)

## CN(C)[C@@H](S)NC(=O)c1ccccc1

conformer  shape                                                                                      ΔE (kcal/mol)
1          C1-N2-C4-S5 -50°; N2-C4-S5-H22 -170°; N2-C4-N6-C7 162°; C4-N6-C7-O8 7°; N6-C7-C9-C10 156°  0.00
2          C1-N2-C4-S5 166°; N2-C4-S5-H22 -38°; N2-C4-N6-C7 100°; C4-N6-C7-O8 0°; N6-C7-C9-C10 -25°   0.26
3          C1-N2-C4-S5 166°; N2-C4-S5-H22 -38°; N2-C4-N6-C7 105°; C4-N6-C7-O8 -2°; N6-C7-C9-C10 21°   0.29
4          C1-N2-C4-S5 162°; N2-C4-S5-H22 -180°; N2-C4-N6-C7 157°; C4-N6-C7-O8 -5°; N6-C7-C9-C10 23°  0.81
5          C1-N2-C4-S5 -58°; N2-C4-S5-H22 -46°; N2-C4-N6-C7 101°; C4-N6-C7-O8 0°; N6-C7-C9-C10 -158°  1.23

## COC(=O)[C@@H](Br)NC(=O)c1ccccc1

conformer  shape                                                                                     ΔE (kcal/mol)
1          C1-O2-C3-O4 3°; O2-C3-C5-Br6 79°; C3-C5-N7-C8 163°; C5-N7-C8-O9 -4°; N7-C8-C10-C11 -163°  0.00
2          C1-O2-C3-O4 3°; O2-C3-C5-Br6 80°; C3-C5-N7-C8 159°; C5-N7-C8-O9 -6°; N7-C8-C10-C11 -21°   0.20
3          C1-O2-C3-O4 4°; O2-C3-C5-Br6 83°; C3-C5-N7-C8 179°; C5-N7-C8-O9 148°; N7-C8-C10-C11 138°  4.38